Calculated conformers (isolated molecules, atoms numbered as in the SMILES, hydrogens last, ±0.4 kJ/mol):

**FC(F)(F)c1c[nH]c(COc2ccnnn2)c1**

conformer,shape,energy above the lowest (kJ/mol)
1,F1-C2-C5-C6 119°; N7-C8-C9-O10 80°; C8-C9-O10-C11 -81°; C9-O10-C11-C12 -175°; hydrogen bond N7-H···N16 2.20 Å,0.0
2,F1-C2-C5-C6 116°; N7-C8-C9-O10 -82°; C8-C9-O10-C11 -81°; C9-O10-C11-C12 176°,17.2
3,F1-C2-C5-C6 3°; N7-C8-C9-O10 -66°; C8-C9-O10-C11 -179°; C9-O10-C11-C12 179°,17.3

**CC(C)(C)NC(=O)c1cc2cnc(C(=O)CO)c(Cl)c2cc1S**

conformer,shape,energy above the lowest (kJ/mol)
1,C1-C2-N5-C6 -60°; C2-N5-C6-O7 1°; N5-C6-C8-C9 -45°; N12-C13-C14-O15 178°; C13-C14-C16-O17 -179°; hydrogen bond O17-H···O15 1.99 Å,0.0
2,C1-C2-N5-C6 179°; C2-N5-C6-O7 1°; N5-C6-C8-C9 -139°; N12-C13-C14-O15 176°; C13-C14-C16-O17 -180°; hydrogen bond O17-H···O15 1.99 Å,9.1
3,C1-C2-N5-C6 62°; C2-N5-C6-O7 -1°; N5-C6-C8-C9 141°; N12-C13-C14-O15 148°; C13-C14-C16-O17 -37°; hydrogen bond O17-H···N12 2.10 Å,18.5

**CN(C)c1ccc(NN)s1**

conformer,shape,energy above the lowest (kJ/mol)
1,C1-N2-C4-C5 141°; C6-C7-N8-N9 115°; C7-N8-N9-H20 90°,0.0
2,C1-N2-C4-C5 6°; C6-C7-N8-N9 -18°; C7-N8-N9-H20 -34°,0.5
3,C1-N2-C4-C5 -144°; C6-C7-N8-N9 109°; C7-N8-N9-H20 -26°,1.8
4,C1-N2-C4-C5 137°; C6-C7-N8-N9 145°; C7-N8-N9-H20 -84°,5.1
5,C1-N2-C4-C5 4°; C6-C7-N8-N9 -14°; C7-N8-N9-H20 -85°,8.5

**C[Si](C)(C)[C@H]1O[C@H](CSc2ccccc2)CC[C@@H]1N**

conformer,shape,energy above the lowest (kJ/mol)
1,C1-Si2-C5-O6 152°; O6-C7-C8-S9 46°; C7-C8-S9-C10 58°; C8-S9-C10-C11 -97°; C17-C18-N19-H43 59°; Si2 on C5 equatorial; C8 on C7 axial; N19 on C18 equatorial,0.0
2,C1-Si2-C5-O6 -89°; O6-C7-C8-S9 68°; C7-C8-S9-C10 -88°; C8-S9-C10-C11 -41°; C17-C18-N19-H43 59°; Si2 on C5 equatorial; C8 on C7 axial; N19 on C18 equatorial,1.4
3,C1-Si2-C5-O6 -54°; O6-C7-C8-S9 175°; C7-C8-S9-C10 -62°; C8-S9-C10-C11 -61°; C17-C18-N19-H43 -176°,11.6
4,C1-Si2-C5-O6 -177°; O6-C7-C8-S9 178°; C7-C8-S9-C10 -60°; C8-S9-C10-C11 -61°; C17-C18-N19-H43 63°,12.3
5,C1-Si2-C5-O6 -78°; O6-C7-C8-S9 65°; C7-C8-S9-C10 64°; C8-S9-C10-C11 -155°; C17-C18-N19-H43 -62°,15.9

**C[Si](C)(C)[C@H]1O[C@@H](CSc2ccccc2)CC[C@H]1N**

conformer,shape,energy above the lowest (kJ/mol)
1,C1-Si2-C5-O6 69°; O6-C7-C8-S9 60°; C7-C8-S9-C10 -82°; C8-S9-C10-C11 -21°; C17-C18-N19-H43 70°; Si2 on C5 equatorial; C8 on C7 equatorial; N19 on C18 axial,0.0
2,C1-Si2-C5-O6 73°; O6-C7-C8-S9 -75°; C7-C8-S9-C10 77°; C8-S9-C10-C11 -154°; C17-C18-N19-H43 -48°; Si2 on C5 equatorial; C8 on C7 equatorial; N19 on C18 axial,0.0
3,C1-Si2-C5-O6 -44°; O6-C7-C8-S9 -174°; C7-C8-S9-C10 62°; C8-S9-C10-C11 45°; C17-C18-N19-H43 69°; Si2 on C5 equatorial; C8 on C7 equatorial; N19 on C18 axial,1.6
4,C1-Si2-C5-O6 -168°; O6-C7-C8-S9 -61°; C7-C8-S9-C10 -57°; C8-S9-C10-C11 -73°; C17-C18-N19-H43 69°; Si2 on C5 equatorial; C8 on C7 equatorial; N19 on C18 axial,2.0
5,C1-Si2-C5-O6 -44°; O6-C7-C8-S9 -170°; C7-C8-S9-C10 -86°; C8-S9-C10-C11 128°; C17-C18-N19-H43 -49°; Si2 on C5 equatorial; C8 on C7 equatorial; N19 on C18 axial,3.7

**C=C[C@H](C=O)CCl**

conformer,shape,energy above the lowest (kJ/mol)
1,C1-C2-C3-C4 -109°; C2-C3-C4-O5 -119°; C2-C3-C6-Cl7 -66°,0.0
2,C1-C2-C3-C4 -112°; C2-C3-C4-O5 -96°; C2-C3-C6-Cl7 -172°,1.4
3,C1-C2-C3-C4 26°; C2-C3-C4-O5 -102°; C2-C3-C6-Cl7 -167°,3.1
4,C1-C2-C3-C4 -106°; C2-C3-C4-O5 -147°; C2-C3-C6-Cl7 56°,3.4
5,C1-C2-C3-C4 -114°; C2-C3-C4-O5 137°; C2-C3-C6-Cl7 -62°,7.7